# Electron affinities of radicals (computed, gas phase, 298.15 K, ±0.02 eV)

radical,anion,electron affinity (eV)
C=CC[N]CC,C=CC[N-]CC,0.885
C#CCNC(=O)[C](S)CN,C#CCNC(=O)[C-](S)CN,1.914
[O]Cc1cc([N+](=O)[O-])ccn1,O=[N+]([O-])c1ccnc(C[O-])c1,2.614
[CH2]S(=O)(=O)CC(=O)OC[N+](=O)[O-],[CH2-]S(=O)(=O)CC(=O)OC[N+](=O)[O-],2.845
C#CCNC(=O)C([S])CN,C#CCNC(=O)C([S-])CN,2.905
C#CC[N]C(=O)C(S)CN,C#CC[N-]C(=O)C(S)CN,3.276
[C]#CCNC(=O)C(S)CN,[C-]#CCNC(=O)C(S)CN,3.445
CS(=O)(=O)[CH]C(=O)OC[N+](=O)[O-],CS(=O)(=O)[CH-]C(=O)OC[N+](=O)[O-],3.710